**Effects of one substituent (calculated, isolated molecules, 298.15 K, machine-learned potential, ±2 kJ/mol)**

Bond dissociation enthalpy

| substituent | molecule | product | bond dissociation enthalpy (kJ/mol) |
| --- | --- | --- | --- |
| 4-fluorophenyl | 2-(4-fluorophenyl)pyridine, Fc1ccc(-c2ccccn2)cc1 | Fc1ccc(-c2[c]cccn2)cc1 + [H] | 466.7 |
| phenyl | 2-phenylpyridine, c1ccc(-c2ccccn2)cc1 | [c]1cccnc1-c1ccccc1 + [H] | 466.9 |
| tert-butyl | 2-tert-butylpyridine, CC(C)(C)c1ccccn1 | CC(C)(C)c1[c]cccn1 + [H] | 467.2 |
| 4-(trifluoromethyl)phenyl | 2-(4-(trifluoromethyl)phenyl)pyridine, FC(F)(F)c1ccc(-c2ccccn2)cc1 | FC(F)(F)c1ccc(-c2[c]cccn2)cc1 + [H] | 467.3 |
| vinyl | 2-vinylpyridine, C=Cc1ccccn1 | C=Cc1[c]cccn1 + [H] | 471.5 |
| cyclobutyl | 2-cyclobutylpyridine, c1ccc(C2CCC2)nc1 | [c]1cccnc1C1CCC1 + [H] | 471.7 |
| allyl | 2-allylpyridine, C=CCc1ccccn1 | C=CCc1[c]cccn1 + [H] | 472.8 |
| diazomethyl | 2-diazomethylpyridine, [N-]=[N+]=Cc1ccccn1 | [N-]=[N+]=Cc1[c]cccn1 + [H] | 473.1 |
| mercapto | 2-mercaptopyridine, Sc1ccccn1 | Sc1[c]cccn1 + [H] | 474.9 |
| oxiranyl | 2-oxiranylpyridine, c1ccc(C2CO2)nc1 | [c]1cccnc1C1CO1 + [H] | 477.4 |
| nitroamino | 2-nitroaminopyridine, O=[N+]([O-])Nc1ccccn1 | O=[N+]([O-])Nc1[c]cccn1 + [H] | 477.5 |
| dimethoxyphosphoryl | 2-dimethoxyphosphorylpyridine, COP(=O)(OC)c1ccccn1 | COP(=O)(OC)c1[c]cccn1 + [H] | 478.0 |
| trifluoromethyl | 2-trifluoromethylpyridine, FC(F)(F)c1ccccn1 | FC(F)(F)c1[c]cccn1 + [H] | 478.8 |
| phenoxy | 2-phenoxypyridine, c1ccc(Oc2ccccn2)cc1 | [c]1cccnc1Oc1ccccc1 + [H] | 479.5 |
| fluoro | 2-fluoropyridine, Fc1ccccn1 | Fc1[c]cccn1 + [H] | 481.1 |
| peroxycarboxy | 2-peroxycarboxypyridine, O=C(OO)c1ccccn1 | O=C(OO)c1[c]cccn1 + [H] | 481.4 |
| formyl | 2-formylpyridine, O=Cc1ccccn1 | O=Cc1[c]cccn1 + [H] | 481.6 |
| hydroperoxy | 2-hydroperoxypyridine, OOc1ccccn1 | OOc1[c]cccn1 + [H] | 483.5 |
| methylsulfonyloxy | 2-methylsulfonyloxypyridine, CS(=O)(=O)Oc1ccccn1 | CS(=O)(=O)Oc1[c]cccn1 + [H] | 483.7 |
| methylsulfinyl | 2-methylsulfinylpyridine, CS(=O)c1ccccn1 | CS(=O)c1[c]cccn1 + [H] | 486.9 |

Loss of hydrogen from the alcohol

| substituent | molecule | product | reaction enthalpy (kJ/mol) |
| --- | --- | --- | --- |
| amino | C=CCCC(N)O | C=CCCC(N)=O + [H][H] | 4.8 |
| methoxy | C=CCCC(O)OC | C=CCCC(=O)OC + [H][H] | 7.3 |
| hydroxy | C=CCCC(O)O | C=CCCC(=O)O + [H][H] | 7.8 |
| 4-aminophenyl | C=CCCC(O)c1ccc(N)cc1 | C=CCCC(=O)c1ccc(N)cc1 + [H][H] | 47.2 |
| bromo | C=CCCC(O)Br | C=CCCC(=O)Br + [H][H] | 48.5 |
| 4-(trifluoromethyl)phenyl | C=CCCC(O)c1ccc(C(F)(F)F)cc1 | C=CCCC(=O)c1ccc(C(F)(F)F)cc1 + [H][H] | 57.7 |
| trimethylsilyl | C=CCCC(O)[Si](C)(C)C | C=CCCC(=O)[Si](C)(C)C + [H][H] | 68.1 |
| propargyl | C#CCC(O)CCC=C | C#CCC(=O)CCC=C + [H][H] | 68.9 |
| H | C=CCCCO | C=CCCC=O + [H][H] | 70.5 |

Proton affinity

| substituent | molecule | product | proton affinity (kJ/mol) |
| --- | --- | --- | --- |
| cyano | CC(=O)OC1CCN(C#N)C1 | CC(=O)OC1CC[NH+](C#N)C1 | 846.2 |
| trifluoromethyl | CC(=O)OC1CCN(C(F)(F)F)C1 | CC(=O)OC1CC[NH+](C(F)(F)F)C1 | 890.7 |
| fluoro | CC(=O)OC1CCN(F)C1 | CC(=O)OC1CC[NH+](F)C1 | 896.4 |
| ethynyl | C#CN1CCC(OC(C)=O)C1 | C#C[NH+]1CCC(OC(C)=O)C1 | 912.8 |
| mercapto | CC(=O)OC1CCN(S)C1 | CC(=O)OC1CC[NH+](S)C1 | 929.6 |
| bromo | CC(=O)OC1CCN(Br)C1 | CC(=O)OC1CC[NH+](Br)C1 | 930.1 |
| hydroxy | CC(=O)OC1CCN(O)C1 | CC(=O)OC1CC[NH+](O)C1 | 934.7 |
| methoxy | CON1CCC(OC(C)=O)C1 | CO[NH+]1CCC(OC(C)=O)C1 | 950.6 |
| acetamido | CC(=O)NN1CCC(OC(C)=O)C1 | CC(=O)N[NH+]1CCC(OC(C)=O)C1 | 952.2 |
| methylthio | CSN1CCC(OC(C)=O)C1 | CS[NH+]1CCC(OC(C)=O)C1 | 953.9 |
| phenyl | CC(=O)OC1CCN(c2ccccc2)C1 | CC(=O)OC1CC[NH+](c2ccccc2)C1 | 965.8 |
| H | CC(=O)OC1CCNC1 | CC(=O)OC1CC[NH2+]C1 | 969.5 |
| methyl | CC(=O)OC1CCN(C)C1 | CC(=O)OC1CC[NH+](C)C1 | 985.1 |
| dimethylamino | CC(=O)OC1CCN(N(C)C)C1 | CC(=O)OC1CC[NH+](N(C)C)C1 | 985.9 |
| cyclopropyl | CC(=O)OC1CCN(C2CC2)C1 | CC(=O)OC1CC[NH+](C2CC2)C1 | 986.2 |
| ethyl | CCN1CCC(OC(C)=O)C1 | CC[NH+]1CCC(OC(C)=O)C1 | 993.2 |
| aminomethyl | CC(=O)OC1CCN(CN)C1 | CC(=O)OC1CC[NH+](CN)C1 | 994.3 |
| isopropyl | CC(=O)OC1CCN(C(C)C)C1 | CC(=O)OC1CC[NH+](C(C)C)C1 | 995.9 |
| benzyl | CC(=O)OC1CCN(Cc2ccccc2)C1 | CC(=O)OC1CC[NH+](Cc2ccccc2)C1 | 998.1 |
| tert-butyl | CC(=O)OC1CCN(C(C)(C)C)C1 | CC(=O)OC1CC[NH+](C(C)(C)C)C1 | 1008.2 |